**Electron affinities of radicals (calculated, isolated molecules, 298.15 K, machine-learned potential, ±0.5 kcal/mol)**

radical                    anion                       electron affinity (kcal/mol)
CC(C)(C)[CH]C(=O)OCC(=O)O  CC(C)(C)[CH-]C(=O)OCC(=O)O  61.5
CC(C)(C)CC(=O)O[CH]C(=O)O  CC(C)(C)CC(=O)O[CH-]C(=O)O  44.2
CC(C)(C)CC(=O)OCC([O])=O   CC(C)(C)CC(=O)OCC(=O)[O-]   90.8